Calculated bond lengths and angles (gas phase, atoms numbered as in the SMILES, hydrogens last)

FC(F)(F)O[C@H]1CSC[C@H]2C[C@@H]21:

bond: length (Å)
F1-C2: 1.321
C2-F3: 1.339
C2-F4: 1.341
C2-O5: 1.335
O5-C6: 1.450
C6-C7: 1.539
C7-S8: 1.834
S8-C9: 1.845
C9-C10: 1.495
C10-C11: 1.507
C11-C12: 1.501
C12-C6: 1.487
C12-C10: 1.503
C6-H13: 1.089
C7-H14: 1.089
C7-H15: 1.090
C9-H16: 1.089
C9-H17: 1.088
C10-H18: 1.084
C11-H19: 1.080
C11-H20: 1.080
C12-H21: 1.086

angle: value (degrees)
F1-C2-F3: 108.4
F1-C2-F4: 108.0
F1-C2-O5: 108.6
F3-C2-F4: 106.2
F3-C2-O5: 113.0
F4-C2-O5: 112.4
C2-O5-C6: 115.1
O5-C6-C7: 104.4
O5-C6-C12: 115.0
C7-C6-C12: 103.7
C6-C7-S8: 117.1
C7-S8-C9: 104.4
S8-C9-C10: 102.8
C9-C10-C11: 138.0

FC(F)(F)O[C@H]1CSC[C@@H]2C[C@H]21:

bond: length (Å)
F1-C2: 1.340
C2-F3: 1.339
C2-F4: 1.320
C2-O5: 1.335
O5-C6: 1.439
C6-C7: 1.545
C7-S8: 1.840
S8-C9: 1.850
C9-C10: 1.494
C10-C11: 1.512
C11-C12: 1.501
C12-C6: 1.494
C12-C10: 1.496
C6-H13: 1.091
C7-H14: 1.091
C7-H15: 1.088
C9-H16: 1.089
C9-H17: 1.089
C10-H18: 1.082
C11-H19: 1.080
C11-H20: 1.080
C12-H21: 1.085

angle: value (degrees)
F1-C2-F3: 106.3
F1-C2-F4: 108.4
F1-C2-O5: 112.7
F3-C2-F4: 108.2
F3-C2-O5: 112.7
F4-C2-O5: 108.4
C2-O5-C6: 115.4
O5-C6-C7: 112.2
O5-C6-C12: 109.5
C7-C6-C12: 103.2
C6-C7-S8: 118.5
C7-S8-C9: 105.3
S8-C9-C10: 102.5
C9-C10-C11: 137.5